**Computed bond dissociation enthalpy by substituent (gas phase, 298.15 K, from a machine-learned potential, ±2 kJ/mol)**

substituent  molecule             product                       bond dissociation enthalpy (kJ/mol)
2-furyl      C#CCCOC(=N)Cc1ccco1  C#CCCOC(=N)[CH]c1ccco1 + [H]  349.4
acetamido    C#CCCOC(=N)CNC(C)=O  C#CCCOC(=N)[CH]NC(C)=O + [H]  353.7
propynyl     C#CCCOC(=N)CC#CC     C#CCCOC(=N)[CH]C#CC + [H]     353.9
isopropenyl  C#CCCOC(=N)CC(=C)C   C#CCCOC(=N)[CH]C(=C)C + [H]   358.8
isopropyl    C#CCCOC(=N)CC(C)C    C#CCCOC(=N)[CH]C(C)C + [H]    392.1
H            C#CCCOC(C)=N         C#CCCOC([CH2])=N + [H]        404.1

substituent                molecule                    product                            bond dissociation enthalpy (kJ/mol)
2-thienyl                  O=C(CO)Cc1cccs1             O=[C]CO + [CH2]c1cccs1             295.9
2-furyl                    O=C(CO)Cc1ccco1             O=[C]CO + [CH2]c1ccco1             296.0
4-(trifluoromethyl)phenyl  O=C(CO)Cc1ccc(C(F)(F)F)cc1  O=[C]CO + [CH2]c1ccc(C(F)(F)F)cc1  307.9
phenyl                     O=C(CO)Cc1ccccc1            O=[C]CO + [CH2]c1ccccc1            309.9
4-methoxyphenyl            COc1ccc(CC(=O)CO)cc1        [CH2]c1ccc(OC)cc1 + O=[C]CO        310.0
4-methylphenyl             Cc1ccc(CC(=O)CO)cc1         [CH2]c1ccc(C)cc1 + O=[C]CO         310.6
4-pyridyl                  O=C(CO)Cc1ccncc1            O=[C]CO + [CH2]c1ccncc1            310.9
formyl                     O=CCC(=O)CO                 [CH2]C=O + O=[C]CO                 324.3
acetyl                     CC(=O)CC(=O)CO              [CH2]C(C)=O + O=[C]CO              333.2
acetamido                  CC(=O)NCC(=O)CO             [CH2]NC(C)=O + O=[C]CO             336.4
methoxy                    COCC(=O)CO                  [CH2]OC + O=[C]CO                  342.3
hydroxy                    O=C(CO)CO                   O=[C]CO + [CH2]O                   350.6
chloromethyl               O=C(CO)CCCl                 O=[C]CO + [CH2]CCl                 358.4
silyl                      O=C(CO)C[SiH3]              O=[C]CO + [CH2][SiH3]              359.6
methyl                     CCC(=O)CO                   [CH2]C + O=[C]CO                   362.4
propargyl                  C#CCCC(=O)CO                C#CC[CH2] + O=[C]CO                365.8
H                          CC(=O)CO                    [CH3] + O=[C]CO                    365.9
methylsulfinyl             CS(=O)CC(=O)CO              [CH2]S(C)=O + O=[C]CO              366.8
aminomethyl                NCCC(=O)CO                  [CH2]CN + O=[C]CO                  369.4
hydroxymethyl              O=C(CO)CCO                  O=[C]CO + [CH2]CO                  370.9